Computed positions (Å) and forces (kcal/mol/Å, ±0.2), distorted molecules. Atoms in the order of the SMILES, hydrogens last

CC#C[C@H](O)/C=C/C(=O)OC(F)(F)F

Energy above the relaxed shape: 9.3 kcal/mol

atom x y z Fx Fy Fz
C1 -4.137 0.037 -1.938 -40.9 -39.3 22.2
C2 -2.854 -0.520 -1.612 60.5 -27.4 20.2
C3 -1.771 -1.012 -1.292 -46.9 27.7 -18.4
C4 -0.446 -1.535 -0.941 2.7 -4.5 -24.4
O5 -0.512 -2.398 0.153 -12.8 -20.7 12.2
C6 0.491 -0.413 -0.634 39.3 13.5 65.2
C7 1.140 -0.275 0.607 -50.1 -18.8 -81.8
C8 2.007 0.852 0.795 22.6 30.1 -20.6
O9 2.305 1.711 -0.010 -8.1 -23.7 30.8
O10 2.524 0.783 2.096 -18.1 -13.3 -15.8
C11 3.345 1.746 2.490 46.0 10.9 25.4
F12 2.840 2.939 2.437 -21.6 25.9 -4.5
F13 3.675 1.513 3.761 -7.4 -7.4 4.2
F14 4.496 1.780 1.829 2.7 -7.2 -13.4
H15 -4.069 1.003 -2.312 5.9 39.2 -18.5
H16 -4.673 -0.601 -2.663 6.6 7.7 5.3
H17 -4.797 0.097 -1.035 14.3 -3.0 -14.0
H18 -0.049 -2.089 -1.835 -4.3 10.7 12.3
H19 -1.304 -2.957 0.046 15.4 10.7 2.3
H20 0.697 0.343 -1.388 -4.6 -5.3 0.7
H21 1.000 -0.998 1.374 -1.3 -5.9 10.5

Bond to hydrogen, length, relaxed length, force on H away from its neighbour:
C1–H15 1.038 1.088 43.5
C1–H16 1.105 1.088 -11.1
C1–H17 1.120 1.089 -19.9
C4–H18 1.124 1.097 -16.6
O5–H19 0.975 0.959 -18.9
C6–H20 1.087 1.083 -5.0
C7–H21 1.063 1.078 11.8

CNC(=O)Nc1ccc(C#N)cc1

Energy above the relaxed shape: 17.3 kcal/mol

atom x y z Fx Fy Fz
C1 -3.961 -1.569 -0.367 -39.1 -13.7 38.5
N2 -3.047 -0.677 0.271 33.8 5.8 -13.5
C3 -1.759 -0.633 -0.239 -2.7 -66.6 -94.9
O4 -1.421 -1.274 -1.314 -32.0 47.9 84.3
N5 -0.925 0.156 0.438 17.8 37.6 38.3
C6 0.446 0.411 0.247 -44.7 -30.2 -21.1
C7 1.189 -0.303 -0.641 8.9 -71.2 -58.0
C8 2.540 -0.130 -0.802 33.9 45.5 11.5
C9 3.188 0.928 -0.075 -53.4 -28.9 -3.8
C10 4.550 1.178 -0.262 105.6 25.9 4.4
N11 5.720 1.419 -0.313 -80.6 -17.5 -0.6
C12 2.387 1.646 0.829 37.3 25.9 4.5
C13 1.040 1.383 0.948 16.2 37.9 42.5
H14 -4.044 -1.424 -1.397 6.4 12.4 -35.6
H15 -4.965 -1.364 0.050 10.1 -3.2 -2.7
H16 -3.758 -2.626 -0.216 6.4 -2.2 4.0
H17 -3.147 -0.489 1.254 -3.3 -3.0 -1.9
H18 -1.350 0.732 1.165 5.9 -7.8 -10.3
H19 0.737 -1.111 -1.267 3.0 23.0 19.7
H20 3.170 -0.648 -1.525 -13.7 -4.9 4.5
H21 2.863 2.465 1.424 -13.7 -20.2 -13.2
H22 0.467 1.921 1.682 -2.1 7.3 3.4

Bond to hydrogen, length, relaxed length, force on H away from its neighbour:
C1–H14 1.043 1.085 36.4
C1–H15 1.106 1.086 -10.8
C1–H16 1.087 1.090 3.9
N2–H17 1.006 1.005 -2.1
N5–H18 1.020 1.005 -14.2
C7–H19 1.118 1.076 -28.9
C8–H20 1.090 1.081 -8.6
C12–H21 1.119 1.079 -27.6
C13–H22 1.075 1.082 7.1

N#CC[C@H]1C[C@H]1C=O

Energy above the relaxed shape: 8.4 kcal/mol

atom x y z Fx Fy Fz
N1 -2.416 -2.205 0.225 31.2 49.6 -32.2
C2 -1.846 -1.315 -0.309 -42.2 -69.3 46.8
C3 -1.087 -0.239 -0.861 -0.5 20.4 -61.8
C4 0.402 -0.406 -0.675 -15.2 29.1 20.0
C5 1.252 0.808 -0.608 -5.9 -7.6 12.8
C6 1.011 0.028 0.688 31.6 -32.3 -27.5
C7 0.144 0.551 1.730 -38.6 80.7 -34.2
O8 -0.639 1.519 1.496 39.7 -60.0 19.2
H9 -1.287 -0.223 -1.997 5.2 -0.2 36.4
H10 -1.478 0.711 -0.484 6.9 -3.7 2.4
H11 0.791 -1.297 -1.101 9.4 -12.6 -4.0
H12 2.238 0.774 -1.015 9.8 -3.2 -2.1
H13 0.796 1.777 -0.638 -8.8 4.3 -1.4
H14 1.856 -0.645 0.952 -19.5 15.5 5.7
H15 0.253 0.166 2.719 -2.9 -10.5 19.9

Bond to hydrogen, length, relaxed length, force on H away from its neighbour:
C3–H9 1.154 1.089 -36.7
C3–H10 1.094 1.089 -4.9
C4–H11 1.061 1.080 15.6
C5–H12 1.067 1.079 10.0
C5–H13 1.071 1.081 7.7
C6–H14 1.112 1.079 -22.8
C7–H15 1.067 1.101 21.9

CC#C[C@@H]1CC[C@H](c2ccccc2)CC1

Energy above the relaxed shape: 189.0 kcal/mol

atom x y z Fx Fy Fz
C1 2.265 3.732 3.003 19.0 2.3 45.0
C2 1.587 2.433 2.640 20.2 61.2 9.2
C3 1.012 1.451 2.261 13.9 12.7 0.9
C4 0.412 0.275 1.819 -79.7 -140.8 40.4
C5 1.201 -0.731 0.836 5.3 -92.0 310.7
C6 0.474 -1.966 0.654 -20.2 -41.2 -84.3
C7 -0.862 -1.819 -0.192 112.2 203.5 172.7
C8 -0.657 -1.158 -1.368 -104.5 46.3 -145.6
C9 -1.898 -0.860 -2.141 -18.8 37.3 -32.6
C10 -1.907 -0.313 -3.536 22.8 -71.2 157.5
C11 -0.643 -0.257 -4.045 -70.7 77.6 -189.0
C12 0.518 -0.431 -3.505 -12.1 -49.4 171.2
C13 0.452 -0.898 -2.040 9.9 33.7 -115.3
C14 -1.742 -0.692 0.838 -26.0 -180.1 -14.8
C15 -1.013 0.425 1.200 57.9 186.4 9.4
H16 3.367 3.644 2.793 -25.9 7.8 -17.1
H17 1.787 4.725 2.613 21.0 -50.0 13.2
H18 2.424 3.814 4.171 -26.0 -1.8 -46.3
H19 0.086 -0.481 2.826 28.2 47.9 -51.2
H20 1.430 -0.070 0.277 73.1 159.0 -203.4
H21 2.223 -0.940 1.566 -56.3 6.9 -53.4
H22 1.197 -2.465 -0.068 -21.8 -21.1 31.3
H23 0.162 -2.476 1.571 21.4 -1.4 -4.0
H24 -1.353 -2.599 -0.224 -110.9 -176.6 -8.3
H25 -2.875 -0.905 -1.569 27.3 -5.8 -22.5
H26 -2.799 -0.228 -4.065 -26.3 10.5 -17.8
H27 -0.762 0.178 -5.237 24.0 -31.9 69.7
H28 1.421 -0.441 -3.936 68.7 7.9 -38.7
H29 1.319 -1.153 -1.607 76.5 -15.1 28.2
H30 -2.692 -0.584 0.411 -24.8 24.9 -25.8
H31 -2.108 -1.439 1.658 30.3 33.6 -10.0
H32 -1.568 1.107 1.932 8.1 -22.9 -18.4
H33 -0.828 1.285 0.297 -15.7 -57.9 39.3

Bond to hydrogen, length, relaxed length, force on H away from its neighbour:
C1–H16 1.125 1.088 -22.8
C1–H17 1.169 1.089 -55.5
C1–H18 1.182 1.088 -49.4
C4–H19 1.301 1.096 -74.5
C5–H20 0.895 1.091 263.0
C5–H21 1.273 1.090 -76.9
C6–H22 1.137 1.091 -24.5
C6–H23 1.095 1.094 -8.8
C7–H24 0.922 1.094 208.7
C9–H25 1.133 1.083 -34.7
C10–H26 1.041 1.080 32.5
C11–H27 1.274 1.081 -78.3
C12–H28 1.001 1.081 78.6
C13–H29 1.002 1.081 82.2
C14–H30 1.047 1.089 35.6
C14–H31 1.168 1.093 -38.0
C15–H32 1.144 1.090 -29.4
C15–H33 1.261 1.093 -70.0